**Reaction enthalpies from bond strengths (computed, gas phase, 298.15 K, bond dissociation enthalpies in kcal/mol, machine-learned potential, ±0.5 kcal/mol)**

CC(=O)C=[N+]=[N-] + O (water) -> CC(=O)O (acetic acid) + C=[N+]=[N-] (diazomethane); broken C-C in CC(=O)C=[N+]=[N-] 87.7, O-H in O (water) 118.6; formed C-O in CC(=O)O (acetic acid) 109.3, C-H in C=[N+]=[N-] (diazomethane) 98.3; ΔH 206.3 - 207.6 = -1.3 kcal/mol

CC(C)CC(=O)C=CCC1CC1 + N (ammonia) -> NC=CCC1CC1 + CC(C)CC=O; broken C-C in CC(C)CC(=O)C=CCC1CC1 96.6, N-H in N (ammonia) 107.2; formed C-N in NC=CCC1CC1 101.5, C-H in CC(C)CC=O 89.0; ΔH 203.8 - 190.5 = 13.3 kcal/mol